**Computed reaction thermochemistry (isolated molecules, 298.15 K, from a machine-learned potential, ±0.05 eV)**

reaction: type; heat of reaction (eV); Gibbs energy of reaction (eV)
CC(c1cnccn1)C1CCCCOC1Nc1cnccn1 + chlorine (ClCl) → CC(c1cnccn1)C1CCCCOC1(Cl)Nc1cnccn1 + hydrogen chloride (Cl): chlorination of a saturated carbon; -1.322; -1.284
CC(c1cnccn1)C1CCCCOC1Nc1cnccn1 + nitric acid (O[N+](=O)[O-]) → CC(c1cnc([N+](=O)[O-])cn1)C1CCCCOC1Nc1cnccn1 + water (O): nitration of the aromatic ring with nitric acid; -1.062; -1.014